Reaction enthalpies from bond strengths, calculated (isolated molecules, 298.15 K, bond dissociation enthalpies in kcal/mol, machine-learned potential, ±0.6 kcal/mol)

CC(C)c1cccc(CCC(C)(C)C)c1 + hydrogen ([H][H]) → CC(C)(C)CCc1ccccc1 + propane (CCC)
Broken: C-C in CC(C)c1cccc(CCC(C)(C)C)c1 100.5, H-H in hydrogen ([H][H]) 104.1
Formed: C-H in CC(C)(C)CCc1ccccc1 112.4, C-H in propane (CCC) 98.4
ΔH = 204.6 - 210.8 = -6.2 kcal/mol

C=NC(=O)CC1CC1 + hydrogen bromide (Br) → BrCC1CC1 + C=NC=O
Broken: C-C in C=NC(=O)CC1CC1 67.4, Br-H in hydrogen bromide (Br) 87.2
Formed: C-Br in BrCC1CC1 68.8, C-H in C=NC=O 73.6
ΔH = 154.6 - 142.4 = 12.2 kcal/mol

C#CCC=NCc1cccs1 + chlorine (ClCl) → hydrogen chloride (Cl) + C#CC(Cl)C=NCc1cccs1
Broken: H-C in C#CCC=NCc1cccs1 80.9, Cl-Cl in chlorine (ClCl) 57.8
Formed: H-Cl in hydrogen chloride (Cl) 103.0, C-Cl in C#CC(Cl)C=NCc1cccs1 60.9
ΔH = 138.7 - 163.9 = -25.2 kcal/mol